Proton affinities, calculated (isolated molecules, 298.15 K, from a machine-learned potential, ±2 kJ/mol)

**C1CC2CNCOC2C1**

| ion formed | atom | proton affinity (kJ/mol) |
| --- | --- | --- |
| C1CC2C[NH2+]COC2C1 | N | 942.3 |

**C1CC2CNCSC2C1**

| ion formed | atom | proton affinity (kJ/mol) |
| --- | --- | --- |
| C1CC2C[NH2+]CSC2C1 | N | 934.9 |
| C1CC2CNC[SH+]C2C1 | S | 875.3 |

**C1CC2CNCSC2S1**

| ion formed | atom | proton affinity (kJ/mol) |
| --- | --- | --- |
| C1CC2C[NH2+]CSC2S1 | N | 916.6 |
| C1CC2CNC[SH+]C2S1 | S | 861.9 |
| C1NCC2CC[SH+]C2S1 | S | 852.1 |

**C1CC2CNOC2C1**

| ion formed | atom | proton affinity (kJ/mol) |
| --- | --- | --- |
| C1CC2C[NH2+]OC2C1 | N | 910.3 |
| C1CC2CN[OH+]C2C1 | O | 820.6 |

**C1CC2COC(Nc3nn[nH]n3)C2CCS1**

| ion formed | atom | proton affinity (kJ/mol) |
| --- | --- | --- |
| C1CC2COC(Nc3n[nH]n[nH+]3)C2CCS1 | N | 918.0 |
| C1CC2COC([NH2+]c3nn[nH]n3)C2CCS1 | N | 879.3 |
| C1CC2C[OH+]C(Nc3nn[nH]n3)C2CCS1 | O | 878.8 |
| C1CC2COC(Nc3nn[nH][nH+]3)C2CCS1 | N | 876.6 |
| C1CC2COC(Nc3nn[nH]n3)C2CC[SH+]1 | S | 864.9 |
| C1CC2COC(Nc3n[nH][nH+]n3)C2CCS1 | N | 828.6 |

**C1CC2COC2C1**

| ion formed | atom | proton affinity (kJ/mol) |
| --- | --- | --- |
| C1CC2C[OH+]C2C1 | O | 841.5 |

**C1CC2COC2CN1**

| ion formed | atom | proton affinity (kJ/mol) |
| --- | --- | --- |
| C1CC2COC2C[NH2+]1 | N | 957.2 |

**C1CC2COCC2CO1**

| ion formed | atom | proton affinity (kJ/mol) |
| --- | --- | --- |
| C1CC2C[OH+]CC2CO1 | O | 832.8 |
| C1CC2COCC2C[OH+]1 | O | 817.9 |

**C1CC2COCC2S1**

| ion formed | atom | proton affinity (kJ/mol) |
| --- | --- | --- |
| C1CC2COCC2[SH+]1 | S | 853.4 |
| C1CC2C[OH+]CC2S1 | O | 832.1 |

**C1CC2COCCC2N1**

| ion formed | atom | proton affinity (kJ/mol) |
| --- | --- | --- |
| C1CC2COCCC2[NH2+]1 | N | 952.8 |

**C1CC2COCNC2C1**

| ion formed | atom | proton affinity (kJ/mol) |
| --- | --- | --- |
| C1CC2COC[NH2+]C2C1 | N | 946.1 |

**C1CC2COCOC2C1**

| ion formed | atom | proton affinity (kJ/mol) |
| --- | --- | --- |
| C1CC2COC[OH+]C2C1 | O | 827.5 |
| C1CC2C[OH+]COC2C1 | O | 822.6 |